**Calculated isomers (gas phase, 298.15 K)**

**C10H8FN3OS (±3 kJ/mol)**

isomer	relative enthalpy (kJ/mol)
C#C[C@]1(O)NCC[C@@]1(F)C#Cc1cnsn1	160.3
COc1nnncc1Sc1cccc(F)c1	0.0

**C11H14N2O (±1 kJ/mol)**

isomer	relative enthalpy (kJ/mol)
CN(/C=C/c1ccncc1)C[C@H]1CO1	0.0
CN(/C=C\c1ccncc1)C[C@H]1CO1	21.3

**C7H11BO2S (±0.9 kJ/mol)**

isomer	relative enthalpy (kJ/mol)
CS/C=C/C=C\C=C/B(O)O	13.7
CS/C=C/C=C\C=C\B(O)O	6.4
CS/C=C/C=C/C=C/B(O)O	0.0
CS/C=C/C=C/C=C\B(O)O	5.7

**C5H6N2O2 (±0.8 kJ/mol)**

isomer	relative enthalpy (kJ/mol)
CC(=O)OC/N=C/C#N	0.0
CC(=O)OC/N=C\C#N	1.0